Conformers (computed, isolated molecules, atoms numbered as in the SMILES, hydrogens last, ±0.1 kcal/mol)

Fc1ccc(C/N=C/c2ccncc2)cc1

| conformer | shape | energy above the lowest (kcal/mol) |
| --- | --- | --- |
| 1 | C4-C5-C6-N7 47°; C5-C6-N7-C8 122°; N7-C8-C9-C10 -179° | 0.00 |
| 2 | C4-C5-C6-N7 123°; C5-C6-N7-C8 -118°; N7-C8-C9-C10 1° | 0.00 |
| 3 | C4-C5-C6-N7 -153°; C5-C6-N7-C8 -121°; N7-C8-C9-C10 1° | 0.13 |
| 4 | C4-C5-C6-N7 169°; C5-C6-N7-C8 121°; N7-C8-C9-C10 -1° | 0.14 |
| 5 | C4-C5-C6-N7 21°; C5-C6-N7-C8 124°; N7-C8-C9-C10 -2° | 0.16 |

Fc1ccc(C/N=C\c2ccncc2)cc1

| conformer | shape | energy above the lowest (kcal/mol) |
| --- | --- | --- |
| 1 | C4-C5-C6-N7 -146°; C5-C6-N7-C8 107°; N7-C8-C9-C10 134° | 0.00 |
| 2 | C4-C5-C6-N7 -9°; C5-C6-N7-C8 -103°; N7-C8-C9-C10 43° | 0.07 |
| 3 | C4-C5-C6-N7 -139°; C5-C6-N7-C8 142°; N7-C8-C9-C10 45° | 0.57 |
| 4 | C4-C5-C6-N7 71°; C5-C6-N7-C8 99°; N7-C8-C9-C10 71° | 1.12 |
| 5 | C4-C5-C6-N7 -128°; C5-C6-N7-C8 76°; N7-C8-C9-C10 -103° | 1.44 |